**Geometry of CNc1cc(C(=O)O)[nH]n1, C5H7N3O2, calculated (gas phase, Å, at the energy minimum)**

17
CNc1cc(C(=O)O)[nH]n1 C5H7N3O2
C 1.01 -2.15 -1.66
C -0.10 0.63 0.43
N -0.81 -0.40 0.91
H -1.24 1.46 2.75
C 0.49 -1.12 -0.76
H -2.28 1.95 1.41
O 0.67 -3.31 -1.62
C -1.31 2.12 1.89
H -1.26 3.15 2.25
N -0.42 -1.45 0.17
C 0.74 0.23 -0.63
H 2.19 -2.42 -3.08
N -0.19 1.88 1.01
H 1.43 0.82 -1.20
H -0.03 2.62 0.34
H -0.81 -2.36 0.33
O 1.91 -1.67 -2.54

Rotational constants (GHz): 4.431, 0.706, 0.612